**Spring of single atoms of Br and K, K12Br12, computed**

Start (Å):
K (4.01, 3.04, 0.64); Br (1.33, 4.82, 1.38); K (-1.80, 4.71, 2.12); Br (-4.37, 2.73, 2.66); K (-5.05, -0.47, 3.46); Br (-3.73, -3.33, 3.99); K (-0.98, -4.94, 4.76); Br (2.25, -4.53, 5.48); K (4.51, -2.42, 6.15); Br (5.02, 0.89, 6.91); K (3.34, 3.66, 7.44); Br (0.54, 5.01, 8.19); K (-2.63, 4.29, 8.82); Br (-4.69, 1.91, 9.52); K (-4.90, -1.20, 10.14); Br (-3.11, -4.00, 10.88); K (-0.07, -5.06, 11.56); Br (3.03, -4.12, 12.23); K (4.78, -1.40, 12.90); Br (4.82, 1.63, 13.51); K (2.81, 4.22, 14.27); Br (-0.33, 5.01, 14.89); K (-3.34, 3.76, 15.56); Br (-5.05, 1.10, 16.33)

Relaxed: K12Br12
Energy released: 177 kcal/mol, ±2%